**Electron affinities of radicals (computed, isolated molecules, 298.15 K, from a machine-learned potential, ±0.019 eV)**

radical        anion         electron affinity (eV)
COC1=C[N]C=N1  COc1c[n-]cn1  2.143